## Computed electron affinities of radicals (isolated molecules, 298.15 K, from a machine-learned potential, ±1.9 kJ/mol)

radical: anion | electron affinity (kJ/mol)
- N[CH]C(=O)CC(N)=O: N[CH-]C(=O)CC(N)=O | 165.9
- NCC(=O)[CH]C(N)=O: NCC(=O)[CH-]C(N)=O | 283.0
- [NH]C(=O)CC(=O)CN: [NH-]C(=O)CC(=O)CN | 323.3